Conformers, computed (gas phase, atoms numbered as in the SMILES, hydrogens last, from a machine-learned potential, ±0.1 kcal/mol):

O=C(O)c1cccc(C(=O)NC[N+](=O)[O-])c1:

conformer,shape,relative energy (kcal/mol)
1,O1-C2-O3-H17 0°; O1-C2-C4-C5 -179°; C7-C8-C9-O10 -18°; C8-C9-N11-C12 -173°; C9-N11-C12-N13 76°,0.00
2,O1-C2-O3-H17 0°; O1-C2-C4-C5 1°; C7-C8-C9-O10 -19°; C8-C9-N11-C12 -172°; C9-N11-C12-N13 76°,0.33
3,O1-C2-O3-H17 0°; O1-C2-C4-C5 0°; C7-C8-C9-O10 159°; C8-C9-N11-C12 -172°; C9-N11-C12-N13 77°,0.85
4,O1-C2-O3-H17 0°; O1-C2-C4-C5 -180°; C7-C8-C9-O10 158°; C8-C9-N11-C12 -172°; C9-N11-C12-N13 77°,1.34
5,O1-C2-O3-H17 0°; O1-C2-C4-C5 0°; C7-C8-C9-O10 18°; C8-C9-N11-C12 177°; C9-N11-C12-N13 -180°,3.19

O=CCNC(=O)c1cccc(-c2ccccc2)c1:

conformer,shape,relative energy (kcal/mol)
1,O1-C2-C3-N4 -1°; C2-C3-N4-C5 172°; C3-N4-C5-O6 3°; N4-C5-C7-C8 -18°; C10-C11-C12-C13 38°,0.00
2,O1-C2-C3-N4 2°; C2-C3-N4-C5 -173°; C3-N4-C5-O6 -3°; N4-C5-C7-C8 -163°; C10-C11-C12-C13 -39°,0.06
3,O1-C2-C3-N4 -1°; C2-C3-N4-C5 169°; C3-N4-C5-O6 3°; N4-C5-C7-C8 -18°; C10-C11-C12-C13 -37°,0.10
4,O1-C2-C3-N4 2°; C2-C3-N4-C5 -169°; C3-N4-C5-O6 -4°; N4-C5-C7-C8 -161°; C10-C11-C12-C13 -140°,0.12
5,O1-C2-C3-N4 0°; C2-C3-N4-C5 178°; C3-N4-C5-O6 1°; N4-C5-C7-C8 -2°; C10-C11-C12-C13 -37°,0.19

O=CCNC(=O)c1cccc(Br)c1:

conformer,shape,relative energy (kcal/mol)
1,O1-C2-C3-N4 -1°; C2-C3-N4-C5 169°; C3-N4-C5-O6 4°; N4-C5-C7-C8 -18°,0.00
2,O1-C2-C3-N4 -2°; C2-C3-N4-C5 173°; C3-N4-C5-O6 2°; N4-C5-C7-C8 162°,0.00
3,O1-C2-C3-N4 0°; C2-C3-N4-C5 180°; C3-N4-C5-O6 1°; N4-C5-C7-C8 -3°,0.13
4,O1-C2-C3-N4 0°; C2-C3-N4-C5 -176°; C3-N4-C5-O6 -2°; N4-C5-C7-C8 -179°,0.18

O=CCNC(=O)c1cccc(C2CC2)c1:

conformer,shape,relative energy (kcal/mol)
1,O1-C2-C3-N4 1°; C2-C3-N4-C5 -172°; C3-N4-C5-O6 -2°; N4-C5-C7-C8 18°; C10-C11-C12-C13 145°,0.00
2,O1-C2-C3-N4 2°; C2-C3-N4-C5 -172°; C3-N4-C5-O6 -2°; N4-C5-C7-C8 18°; C10-C11-C12-C13 35°,0.24
3,O1-C2-C3-N4 -2°; C2-C3-N4-C5 172°; C3-N4-C5-O6 3°; N4-C5-C7-C8 163°; C10-C11-C12-C13 36°,0.36
4,O1-C2-C3-N4 2°; C2-C3-N4-C5 -172°; C3-N4-C5-O6 -3°; N4-C5-C7-C8 19°; C10-C11-C12-C13 127°,1.27
5,O1-C2-C3-N4 1°; C2-C3-N4-C5 -168°; C3-N4-C5-O6 -4°; N4-C5-C7-C8 19°; C10-C11-C12-C13 -56°,1.34

O=CCNC(=O)c1cccc(Cl)c1:

conformer,shape,relative energy (kcal/mol)
1,O1-C2-C3-N4 1°; C2-C3-N4-C5 -168°; C3-N4-C5-O6 -4°; N4-C5-C7-C8 -161°,0.00
2,O1-C2-C3-N4 0°; C2-C3-N4-C5 180°; C3-N4-C5-O6 0°; N4-C5-C7-C8 -4°,0.09
3,O1-C2-C3-N4 163°; C2-C3-N4-C5 79°; C3-N4-C5-O6 -3°; N4-C5-C7-C8 -158°,2.64
4,O1-C2-C3-N4 150°; C2-C3-N4-C5 86°; C3-N4-C5-O6 -2°; N4-C5-C7-C8 23°,2.80

O=Cc1cccc(C(=O)NCC(F)(F)F)c1:

conformer,shape,relative energy (kcal/mol)
1,O1-C2-C3-C4 -180°; C6-C7-C8-O9 19°; C7-C8-N10-C11 177°; C8-N10-C11-C12 -101°; N10-C11-C12-F13 -60°,0.00
2,O1-C2-C3-C4 -179°; C6-C7-C8-O9 -18°; C7-C8-N10-C11 178°; C8-N10-C11-C12 -111°; N10-C11-C12-F13 -60°,0.12
3,O1-C2-C3-C4 1°; C6-C7-C8-O9 155°; C7-C8-N10-C11 179°; C8-N10-C11-C12 -116°; N10-C11-C12-F13 -58°,0.43
4,O1-C2-C3-C4 -1°; C6-C7-C8-O9 -156°; C7-C8-N10-C11 -177°; C8-N10-C11-C12 109°; N10-C11-C12-F13 -60°,0.44
5,O1-C2-C3-C4 0°; C6-C7-C8-O9 157°; C7-C8-N10-C11 -175°; C8-N10-C11-C12 101°; N10-C11-C12-F13 179°,0.49